Bond dissociation enthalpies of OCc1cccnc1F (computed, isolated molecules, 298.15 K, ±0.02 eV):

bond	radicals formed	bond dissociation enthalpy (eV)
C-O	[OH] + [CH2]c1cccnc1F	3.527
C-H	O[CH]c1cccnc1F + [H]	3.580
C-C	[CH2]O + Fc1[c]cccn1	4.407
O-H	[O]Cc1cccnc1F + [H]	4.556
C-H	OCc1cc[c]nc1F + [H]	4.737
C-H	OCc1[c]ccnc1F + [H]	4.949
C-H	OCc1c[c]cnc1F + [H]	4.964
C-F	OCc1[c]nccc1 + [F]	5.476